# Computed weakest bonds (isolated molecules, 298.15 K, ±0.02 eV)

molecule: weakest bond | bond dissociation enthalpy (eV)
- O=C(CCCO)OO[N+](=O)[O-]: N-O | 1.261
- COCCC(C)N[N+](=O)[O-]: N-N | 2.287
- O=C(CCCCCl)OO: O-O | 2.004
- O=[N+]([O-])NCCc1ccccc1: N-N | 2.271
- COOCC(=O)CCN: O-O | 1.670
- OCc1ccc(OO)cc1: O-O | 0.961
- O=C(O)C1CCCC1N[N+](=O)[O-]: N-N | 2.217